# Computed deprotonation enthalpies of COC(O)CS(C)(=O)=O (gas phase, 298.15 K, ±0.5 kcal/mol)

ion formed,atom,deprotonation enthalpy (kcal/mol)
COC([O-])CS(C)(=O)=O,O,349.1
COC(O)[CH-]S(C)(=O)=O,C,359.1
[CH2-]S(=O)(=O)CC(O)OC,C,360.5